**Calculated vibrations of CC(=O)CC(O)(O)CCCl, C6H11ClO3 (isolated molecules, harmonic)**

Vibrational wavenumbers, cm⁻¹: 44, 61, 84, 131, 167, 184, 228, 269, 326, 387, 403, 410, 439, 492, 538, 554, 606, 668, 681, 802, 828, 892, 915, 955, 991, 1015, 1042, 1077, 1113, 1170, 1183, 1234, 1236, 1296, 1336, 1348, 1367, 1381, 1399, 1462, 1470, 1478, 1483, 1484, 1495, 1758, 3042, 3045, 3071, 3104, 3111, 3114, 3132, 3168, 3178, 3688, 3779
Zero-point energy: 107.7 kcal/mol
Entropy at 298.15 K (vibrations below 60 cm^-1 counted as 60): 439.2 J/(mol K)
Rotational constants (GHz): 2.613, 0.553, 0.534